Electron affinities of radicals (computed, gas phase, 298.15 K, ±0.5 kcal/mol):

radical,anion,electron affinity (kcal/mol)
N#CCNC(=O)OCC[NH],N#CCNC(=O)OCC[NH-],27.5
N#C[CH]NC(=O)OCCN,N#C[CH-]NC(=O)OCCN,40.3
CP(C)(=O)Cc1ccc([NH])cc1,CP(C)(=O)Cc1ccc([NH-])cc1,45.3
[CH2]C(=O)OCOC(=O)c1cccc(C)c1,[CH2-]C(=O)OCOC(=O)c1cccc(C)c1,49.9
CSc1cccc(C=CC[S])c1,CSc1cccc(C=CC[S-])c1,58.5
CC(CC(F)F)OC(=O)[CH]c1ccncc1,CC(CC(F)F)OC(=O)[CH-]c1ccncc1,61.2
N#C[CH]C=NCB(O)O,N#C[CH-]C=NCB(O)O,61.3
N#CC[N]C(=O)OCCN,N#CC[N-]C(=O)OCCN,79.9
N#CCC=NCB([O])O,N#CCC=NCB([O-])O,84.3
[O]C(=O)c1ccncc1,O=C([O-])c1ccncc1,90.7